Computed electron affinities of radicals (isolated molecules, 298.15 K, machine-learned potential, ±0.03 eV):

radical	anion	electron affinity (eV)
O=C([CH]C(F)(F)F)Nc1cccc(C(F)(F)F)c1	O=C([CH-]C(F)(F)F)Nc1cccc(C(F)(F)F)c1	3.078
O=C(CC(F)(F)F)[N]c1cccc(C(F)(F)F)c1	O=C(CC(F)(F)F)[N-]c1cccc(C(F)(F)F)c1	3.460